Geometry, computed (isolated molecules, Å, at the energy minimum):

45
C17H22NO3PS
C 0.848 -1.151 2.482
C 0.713 -1.385 1.118
C 1.220 1.796 -0.999
C -0.141 0.831 0.794
H 2.009 -5.130 -0.128
H 1.342 -0.734 -1.880
S -1.728 0.804 1.651
O 0.235 -0.423 0.259
C 1.740 -3.358 2.789
H -1.141 -1.622 -1.285
H -1.539 -3.320 -0.947
H -1.074 2.163 -2.283
C 1.365 -2.140 3.314
H 2.776 -1.767 -1.885
H 1.600 -1.911 -3.186
H 0.542 5.482 0.817
C -2.796 0.491 0.225
H 2.147 -4.145 3.407
H 0.543 -0.216 2.922
H -1.113 -2.832 -2.586
C 1.067 -2.627 0.548
H 0.591 1.191 1.518
C -0.346 5.442 0.190
H -3.809 0.542 0.622
H -1.225 5.447 0.830
C -1.176 1.472 -1.447
H -2.627 -0.524 -0.132
H -3.293 1.288 -1.698
C -2.594 1.506 -0.889
C 2.034 -4.949 0.953
C -0.906 -2.654 -1.531
P 0.855 -3.080 -1.232
H -1.208 4.172 -1.318
H -0.939 0.479 -1.830
H 1.466 -1.941 4.371
H -2.822 2.504 -0.513
N 2.267 1.822 -1.489
H -0.368 6.330 -0.440
C 1.590 -3.601 1.422
O -0.336 3.083 0.214
C -0.132 1.826 -0.384
C -0.329 4.203 -0.669
H 0.566 4.173 -1.298
C 1.713 -1.725 -2.117
O 2.412 -5.810 1.718
SMILES: CCO[C@]1(C#N)CCCS[C@H]1Oc1cccc(C=O)c1P(C)C

45
C17H22NO3PS
H -1.847 -0.639 0.007
H -2.044 -3.187 0.933
C -0.554 0.964 2.670
P -1.874 0.611 -2.141
H 2.087 -0.377 -4.928
C 0.259 2.198 3.038
C 1.211 0.055 1.061
H 0.884 1.991 3.907
O 0.356 0.282 -0.034
H -1.439 2.951 -1.702
C -0.450 0.145 -4.878
H -2.859 2.370 -0.835
C 1.152 -0.666 3.400
H -0.430 2.999 3.313
C -1.831 2.127 -1.106
H 0.532 2.929 1.014
C 0.290 -0.244 2.266
C -0.097 -2.495 1.505
H -1.556 -3.655 2.567
C -2.404 -0.657 -0.926
H -1.213 1.175 1.827
C 1.766 -0.243 -3.905
H -1.504 0.391 -4.711
S 2.348 1.417 1.407
H -1.234 2.015 -0.206
C 2.194 -0.160 -1.544
H 2.906 -0.208 -0.737
O -0.637 -1.264 1.985
C 0.420 0.047 -3.667
C 1.131 2.666 1.886
O -0.022 -0.035 -5.998
C -0.077 0.235 -2.361
H 3.690 -0.556 -3.020
H -0.848 -4.470 1.165
H 0.740 -2.803 2.139
C 2.645 -0.344 -2.848
H -3.463 -0.490 -0.723
H 0.267 -2.364 0.481
H -2.309 -1.639 -1.389
H 1.849 -0.813 0.884
C -1.207 -3.515 1.546
N 1.776 -1.046 4.296
H -1.180 0.650 3.504
H 1.723 3.537 2.163
C 0.851 0.116 -1.304
SMILES: CCO[C@]1(C#N)CCCS[C@@H]1Oc1cccc(C=O)c1P(C)C

28
C11H13NO3
C 1.585 -0.992 1.755
H 0.120 -1.958 4.528
C 0.683 0.565 -0.506
H 1.877 -1.958 4.327
O -0.243 0.026 2.682
O 0.375 -0.162 -1.649
C 1.770 1.537 -0.740
C 0.847 -0.808 2.890
H -3.385 -0.028 -0.787
H -0.406 2.322 0.452
H 0.210 -1.056 -4.090
C 0.981 -1.346 4.264
C -0.582 1.264 0.263
C -0.478 -0.246 -3.859
H -2.589 -0.440 0.748
C 0.106 0.653 -2.799
C -2.427 -0.129 -0.286
H -0.593 1.445 -2.524
C -0.172 0.318 1.365
H 1.057 -0.538 4.989
H 2.474 -1.593 1.685
H -1.420 -0.673 -3.522
C 0.872 -0.251 0.754
H -1.815 -0.871 -0.796
O -1.830 1.163 -0.331
H -0.661 0.325 -4.768
N 2.604 2.321 -0.909
H 1.039 1.110 -3.138
SMILES: CCO[C@]1(C#N)c2cc(C)oc2[C@@H]1OC

46
C16H23NO6
H 3.533 -1.154 1.008
C 1.507 1.690 -0.791
C 0.643 -0.107 -2.316
O 3.221 3.214 -1.353
H 3.496 4.134 -1.253
H -2.230 1.859 1.112
C 1.708 -1.516 3.033
H -3.422 -3.556 -0.672
H -4.545 1.013 1.311
H 2.031 -2.406 2.512
C 0.267 1.547 0.083
H 0.474 1.856 1.107
C 2.414 -0.242 2.667
C 0.972 -0.520 2.205
N -1.044 -1.672 -1.460
H -3.999 -0.620 0.915
H 1.402 -1.644 4.059
O -3.218 -1.092 -1.738
H 0.227 0.092 2.686
O 1.504 4.023 -0.163
H 0.325 -0.334 -3.334
H -1.376 0.307 -1.747
O 4.407 0.539 1.664
C -2.728 -3.416 -1.498
O 1.282 -1.727 0.191
H 0.428 2.018 -2.619
C -2.368 -1.953 -1.572
O -1.434 -0.038 0.874
C 3.532 -0.297 1.700
C 1.178 1.317 -2.240
C 2.043 3.096 -0.711
C -2.504 0.891 0.686
H -3.242 -3.693 -2.415
C -0.279 0.116 0.063
H -3.497 0.142 2.438
C 0.723 -0.814 0.766
H 2.513 0.534 3.412
H -1.865 -4.062 -1.357
C -0.555 -0.316 -1.390
C -3.711 0.317 1.385
H -0.500 2.221 -0.300
H -2.718 1.013 -0.376
H -0.404 -2.406 -1.215
H 2.311 1.032 -0.443
H 2.066 1.420 -2.862
H 1.433 -0.811 -2.054
SMILES: CCO[C@]1(C(=O)[C@H]2C[C@H]2C=O)C[C@H](C(=O)O)CC[C@H]1NC(C)=O

46
C16H23NO6
C -0.292 1.897 -1.022
H -1.041 2.974 1.375
H 0.843 -0.538 1.714
H 2.476 -2.140 -0.785
C -0.492 -0.471 3.284
C 1.215 -0.624 -1.632
H -2.671 -1.759 -3.036
C 0.877 2.763 -0.511
C -2.975 -2.348 -0.356
H 1.107 -1.941 3.456
C -1.893 -2.828 -1.274
C 2.552 -1.305 -1.480
H 1.284 0.210 -2.332
O -1.516 0.014 3.736
H -0.320 -2.216 4.481
H 1.811 1.884 1.216
C -1.645 -1.666 -0.300
C -1.542 -0.275 -0.822
H -1.230 2.428 -0.870
O 2.042 2.710 -2.572
H -3.253 -2.978 0.474
O 3.204 2.110 -0.759
H 3.291 -0.600 -1.106
O 0.832 -0.158 -0.337
O -2.343 0.188 -1.606
H 1.441 3.582 1.410
H -1.748 0.741 1.417
C 1.060 2.646 1.005
O -1.405 -3.241 -3.546
H 0.464 -1.322 -2.014
H -1.369 -3.741 -1.028
C 2.167 2.477 -1.244
C -0.385 0.574 -0.273
H -0.219 1.732 -2.094
C -0.260 2.264 1.655
H -3.768 -1.773 -0.814
H 0.817 -0.939 4.888
H -0.983 -1.907 0.516
C -2.005 -2.578 -2.730
N -0.021 -0.153 2.052
H 0.631 3.794 -0.777
C -0.676 0.848 1.238
C 0.340 -1.462 4.061
H 2.885 -1.690 -2.443
H 2.909 2.535 -2.959
H -0.196 2.282 2.741
SMILES: CCO[C@]1(C(=O)[C@H]2C[C@H]2C=O)C[C@H](C(=O)O)CC[C@@H]1NC(C)=O

46
C16H23NO6
C 1.893 1.747 0.137
C 2.605 -1.452 -1.462
C -1.459 -0.051 3.763
H 1.929 3.197 -1.448
H -3.796 -0.139 -0.775
C 0.372 -2.293 1.240
O 0.796 1.076 -0.487
C -0.078 -1.763 2.596
O -1.102 0.974 4.282
C -2.726 2.234 -3.028
C -0.301 0.540 1.642
C -1.923 1.015 -0.947
H -0.580 -2.548 3.159
H -2.496 0.063 -2.872
H 3.212 -1.188 -3.478
C -2.643 0.959 -2.288
H -0.480 -2.720 0.712
O -2.663 2.329 -4.229
C 0.134 0.063 0.252
H 1.938 -0.887 0.857
H 0.790 -1.443 3.179
C -1.118 -0.186 -0.600
H 3.021 1.818 -1.678
N 1.390 -1.713 -0.913
H 1.520 2.425 0.909
H 0.583 0.840 2.206
O -1.455 -1.294 -0.965
H -0.930 1.426 1.551
C -1.012 -0.560 2.418
H -4.016 1.685 -0.703
C 2.810 -1.985 -2.858
H -1.907 -0.898 1.887
H 3.551 -2.781 -2.817
H 1.107 -3.086 1.374
H 1.897 -2.370 -3.305
H -2.525 -0.527 5.221
C -3.413 0.843 -1.009
H 3.429 3.086 -0.517
H -1.529 1.973 -0.647
O -2.314 -0.908 4.359
H -2.859 3.131 -2.392
O 3.488 -0.856 -0.865
H 2.573 1.026 0.590
C 2.610 2.511 -0.948
C 1.008 -1.200 0.380
H 0.668 -2.114 -1.485
SMILES: CCO[C@]1(C(=O)[C@@H]2C[C@H]2C=O)C[C@H](C(=O)O)CC[C@H]1NC(C)=O